## Computed bonds broken and formed (gas phase, 298.15 K, bond dissociation enthalpies in kJ/mol, machine-learned potential, ±2 kJ/mol)

Nc1cc[nH]n1 + CCl (chloromethane) → CNc1cc[nH]n1 + Cl (hydrogen chloride); broken N-H in Nc1cc[nH]n1 379, C-Cl in CCl (chloromethane) 350; formed N-C in CNc1cc[nH]n1 301, H-Cl in Cl (hydrogen chloride) 431; ΔH 729 - 732 = -3 kJ/mol

CC(=O)Nc1cccc(CCBr)c1 + N (ammonia) → CC(=O)Nc1cccc(N)c1 + CCBr (bromoethane); broken C-C in CC(=O)Nc1cccc(CCBr)c1 423, N-H in N (ammonia) 449; formed C-N in CC(=O)Nc1cccc(N)c1 438, C-H in CCBr (bromoethane) 417; ΔH 872 - 855 = 17 kJ/mol

NC(=O)c1cocn1 + OO (hydrogen peroxide) → O=C(O)c1cocn1 + NO (hydroxylamine); broken C-N in NC(=O)c1cocn1 433, O-O in OO (hydrogen peroxide) 210; formed C-O in O=C(O)c1cocn1 461, N-O in NO (hydroxylamine) 266; ΔH 643 - 727 = -84 kJ/mol